# Proton affinities, calculated (gas phase, 298.15 K, ±0.02 eV)

## O=CC1CNC1=O

| ion formed | atom | proton affinity (eV) |
| --- | --- | --- |
| O=CC1CNC1=[OH+] | O | 8.724 |
| O=C1NCC1C=[OH+] | O | 8.202 |

## NC(=O)c1cnc(CO)cn1

| ion formed | atom | proton affinity (eV) |
| --- | --- | --- |
| NC(=O)c1c[nH+]c(CO)cn1 | N | 9.358 |
| NC(=O)c1cnc(CO)c[nH+]1 | N | 9.272 |
| NC(=[OH+])c1cnc(CO)cn1 | O | 9.141 |

## CC(=O)Oc1cc(S(C)(=O)=O)cc(N(C)C)n1

| ion formed | atom | proton affinity (eV) |
| --- | --- | --- |
| CC(=O)Oc1cc(S(C)(=O)=O)cc(N(C)C)[nH+]1 | N | 9.826 |
| CC(=O)Oc1cc(S(C)(=O)=O)cc([NH+](C)C)n1 | N | 9.384 |
| CC(=O)Oc1cc(S(C)(=O)=[OH+])cc(N(C)C)n1 | O | 8.669 |

## O=CC=CC=Cc1ccc(F)cc1

| ion formed | atom | proton affinity (eV) |
| --- | --- | --- |
| [OH+]=CC=CC=Cc1ccc(F)cc1 | O | 9.228 |